Bonds broken and formed, computed (isolated molecules, 298.15 K, bond dissociation enthalpies in kcal/mol, from a machine-learned potential, ±0.5 kcal/mol)

CC#CC(C)(C)CC + C (methane) -> CCC(C)(C)C + C#CC (propyne); broken C-C in CC#CC(C)(C)CC 121.7, C-H in C (methane) 104.7; formed C-C in CCC(C)(C)C 87.0, C-H in C#CC (propyne) 133.4; ΔH 226.4 - 220.4 = 6.0 kcal/mol